Isomers, calculated (isolated molecules, 298.15 K)

**C9H12S2 (±0.009 eV)**

{"isomer": "C=C[C@@H](C#CC)S/C=C\\SC", "relative_enthalpy_ev": 0.000}
{"isomer": "C=C[C@@H](C#CC)S/C=C/SC", "relative_enthalpy_ev": 0.014}

**C7H13NO (±0.008 eV)**

{"isomer": "C=C/C(CC(C)C)=N/O", "relative_enthalpy_ev": 0.000}
{"isomer": "C=C/C(CC(C)C)=N\\O", "relative_enthalpy_ev": 0.044}

**C6H9NO (±0.008 eV)**

{"isomer": "CC[C@@H](O)/C=C/C#N", "relative_enthalpy_ev": 0.000}
{"isomer": "CC[C@@H](O)/C=C\\C#N", "relative_enthalpy_ev": 0.005}

**C10H8O4 (±0.03 eV)**

{"isomer": "O=C(O)C(=O)CC(=O)c1ccccc1", "relative_enthalpy_ev": 0.000}
{"isomer": "O=C1C[C@@H](Oc2ccccc2)C(=O)O1", "relative_enthalpy_ev": 0.159}
{"isomer": "O=CC(=O)CC(=O)Oc1ccccc1", "relative_enthalpy_ev": 0.767}
{"isomer": "O=C=C(COc1ccccc1)C(=O)O", "relative_enthalpy_ev": 0.805}
{"isomer": "O=C=C(CC(=O)O)Oc1ccccc1", "relative_enthalpy_ev": 1.443}
{"isomer": "O=C(Oc1ccccc1)C(=O)[C@@H]1CO1", "relative_enthalpy_ev": 1.917}

**C15H32NO3PSi (±0.013 eV)**

{"isomer": "CO[C@@]1([Si](C)(C)C)CCC[C@@H]2[C@H]1O[C@H](N)[C@@]2(CO)P(C)C", "relative_enthalpy_ev": 0.000}
{"isomer": "CO[C@@]1([Si](C)(C)C)CCC[C@@H]2[C@@H]1O[C@@H](N)[C@@]2(CO)P(C)C", "relative_enthalpy_ev": 0.014}
{"isomer": "CO[C@@]1([Si](C)(C)C)CCC[C@@H]2[C@@H]1O[C@@H](N)[C@]2(CO)P(C)C", "relative_enthalpy_ev": 0.023}
{"isomer": "CO[C@@]1([Si](C)(C)C)CCC[C@@H]2[C@H]1O[C@@H](N)[C@]2(CO)P(C)C", "relative_enthalpy_ev": 0.161}

**C13H17FN6O3S (±0.015 eV)**

{"isomer": "C[C@@H](c1cocn1)[C@H]1[C@@H](F)CO[C@@H]1Nc1nc(N(C)C(N)=O)ns1", "relative_enthalpy_ev": 0.000}
{"isomer": "C[C@@H](c1cocn1)[C@@H]1[C@H](Nc2nc(N(C)C(N)=O)ns2)OC[C@@H]1F", "relative_enthalpy_ev": 0.007}
{"isomer": "C[C@@H](c1cocn1)[C@@H]1[C@H](F)CO[C@@H]1Nc1nc(N(C)C(N)=O)ns1", "relative_enthalpy_ev": 0.031}
{"isomer": "C[C@@H](c1cocn1)[C@H]1[C@H](F)CO[C@@H]1Nc1nc(N(C)C(N)=O)ns1", "relative_enthalpy_ev": 0.092}

**C6H7FO (±0.016 eV)**

{"isomer": "C#C[C@@H](C=O)CCF", "relative_enthalpy_ev": 0.000}
{"isomer": "C#CC[C@@H](C=O)CF", "relative_enthalpy_ev": 0.008}

**C10H15NO (±0.02 eV)**

{"isomer": "CC(C)[C@H]1C=C[C@@H](C(N)=O)C=C1", "relative_enthalpy_ev": 0.000}
{"isomer": "CC[C@H]1C=C[C@H](NC(C)=O)C=C1", "relative_enthalpy_ev": 0.187}
{"isomer": "CN(C)[C@H]1C=C[C@H]([C@@H]2CO2)C=C1", "relative_enthalpy_ev": 2.576}